# Bond strengths of CN(C)C1COC(C2CC2)C1, calculated (gas phase, 298.15 K, from a machine-learned potential, ±0.02 eV)

bond: radicals formed | bond dissociation enthalpy (eV)
C-N: [CH3] + C[N]C1COC(C2CC2)C1 | 3.391
C-N: C[N]C + [CH]1COC(C2CC2)C1 | 3.372
C-C: CN(C)C1C[CH]OC1 + [CH]1CC1 | 4.107
C-H: [CH2]N(C)C1COC(C2CC2)C1 + [H] | 4.038
C-H: CN(C)[C]1COC(C2CC2)C1 + [H] | 3.974
C-H: CN(C)C1[CH]OC(C2CC2)C1 + [H] | 4.055
C-H: CN(C)C1CO[C](C2CC2)C1 + [H] | 3.971
C-H: CN(C)C1COC([C]2CC2)C1 + [H] | 4.647
C-H: CN(C)C1COC(C2[CH]C2)C1 + [H] | 4.731
C-H: CN(C)C1[CH]C(C2CC2)OC1 + [H] | 4.318